Tautomeric equilibria, calculated (isolated molecules, 298.15 K, from a machine-learned potential, ±0.5 kcal/mol)

tautomer A: tautomer B; ΔH (A to B) (kcal/mol); ΔG (A to B) (kcal/mol)
O=C(O)CC1COC(=O)C1: OC(O)=CC1C=C(O)OC1; 47.9; 47.5
O=C(O)CC1COC(=O)C1: O=C(O)CC1C=C(O)OC1; 23.5; 22.9
O=C(O)CC1COC(=O)C1: O=C1CC(C=C(O)O)CO1; 25.0; 24.5